Enthalpies of isomers (computed, isolated molecules, 298.15 K)

C16H12F3N3O (±0.014 eV)

isomer	ΔH relative to the lowest isomer listed (eV)
C/C(=C/c1ncn[nH]1)c1cccc2c(O)cc(C(F)(F)F)cc12	0.000
C/C(=C\c1ncn[nH]1)c1cccc2c(O)cc(C(F)(F)F)cc12	0.094

C15H31N3O2S (±0.013 eV)

isomer	ΔH relative to the lowest isomer listed (eV)
C[C@@H](C[C@@H]1CCOCCC[C@@H]1CN)[C@H]1CCS[C@H](NN)O1	0.000
C[C@@H](C[C@@H]1CCOCCC[C@H]1CN)[C@H]1CCS[C@@H](NN)O1	0.044

C10H15ClO (±0.01 eV)

isomer	ΔH relative to the lowest isomer listed (eV)
C=C[C@@H](CC(C)=O)C[C@@H](Cl)C=C	0.000
C=C[C@@H](CC(C)=O)C[C@H](Cl)C=C	0.011

C6H13N3O (±0.009 eV)

isomer	ΔH relative to the lowest isomer listed (eV)
NC[C@@H]1NCNC[C@H]1C=O	0.000
NC[C@@H]1NCNC[C@@H]1C=O	0.022

C14H23FN4O4 (±0.014 eV)

isomer	ΔH relative to the lowest isomer listed (eV)
C[C@@H](CO[C@H]1CCCO[C@@H]1N(C)C)c1noc(F)c1N(N)C=O	0.000
C[C@@H](CO[C@H]1CCCO[C@H]1N(C)C)c1noc(F)c1N(N)C=O	0.098
C[C@@H](CO[C@@H]1CCCO[C@H]1N(C)C)c1noc(F)c1N(N)C=O	0.173
C[C@@H](CO[C@@H]1CCCO[C@@H]1N(C)C)c1noc(F)c1N(N)C=O	0.331

C13H20N4O (±0.03 eV)

isomer	ΔH relative to the lowest isomer listed (eV)
NN[C@@H]1CCCCCN1/C=N/c1ccccc1O	0.000
c1cc(CO[C@@]23CCCCC[C@@H]2CCN3)nnn1	1.028

C8H8FN (±0.009 eV)

isomer	ΔH relative to the lowest isomer listed (eV)
F[C@@H]1C[C@H]1c1ccncc1	0.000
F[C@@H]1C[C@@H]1c1ccncc1	0.010

C12H14F3N5O4 (±0.04 eV)

isomer	ΔH relative to the lowest isomer listed (eV)
O[C@@]12CNCN[C@@]13[C@H](/C=N/c1cnno1)CO[C@H]3[C@@H]2OC(F)(F)F	0.000
OCC[C@@H]1C[C@H](OCCOc2nnnn2C(F)(F)F)c2conc21	0.590